Calculated positions (nm) and forces (kJ/mol/nm, ±9), a distorted molecule. Atoms in the order of the SMILES, hydrogens last

# C#CC[C@@H]1C[C@@H]1/C=C/CF

Energy above the relaxed shape: 141.7 kJ/mol

C1: at (0.0609, -0.2948, 0.1850); force (-789, 1925, -328)
C2: at (-0.0030, -0.1911, 0.1659); force (399, -1621, 321)
C3: at (-0.0919, -0.0707, 0.1463); force (375, -3912, 3219)
C4: at (-0.0148, 0.0473, 0.1632); force (2087, 3014, 4199)
C5: at (-0.0636, 0.1703, 0.1018); force (723, 3137, 464)
C6: at (0.0727, 0.1203, 0.0642); force (-2082, -4423, -4110)
C7: at (0.0835, 0.0357, -0.0724); force (-915, 2836, 1715)
C8: at (0.0037, 0.0664, -0.1750); force (-1412, -503, -1031)
C9: at (0.0124, -0.0072, -0.3057); force (2151, -2165, 1604)
F10: at (-0.1011, -0.0775, -0.3377); force (-594, 50, 71)
H11: at (0.1289, -0.3757, 0.2011); force (-241, 109, -46)
H12: at (-0.1310, -0.0816, 0.0544); force (-1407, -76, -3258)
H13: at (-0.1787, -0.0862, 0.2195); force (1173, 710, -781)
H14: at (0.0265, 0.0624, 0.2698); force (-836, -440, -1534)
H15: at (-0.0481, 0.2690, 0.1524); force (-783, -1080, -56)
H16: at (-0.1519, 0.1663, 0.0399); force (290, -53, -406)
H17: at (0.1637, 0.1612, 0.0913); force (1172, 981, 868)
H18: at (0.1577, -0.0412, -0.0783); force (318, -224, -101)
H19: at (-0.0863, 0.1342, -0.1773); force (1324, -294, 676)
H20: at (0.0345, 0.0580, -0.3852); force (215, 816, -1077)
H21: at (0.0973, -0.0855, -0.2948); force (-1169, 1214, -408)

Bond to hydrogen, length, relaxed length, force on H away from its neighbour:
C1–H11 0.1069 0.1060 -243
C3–H12 0.1005 0.1092 3536
C3–H13 0.1146 0.1091 -1483
C4–H14 0.1153 0.1081 -1775
C5–H15 0.1120 0.1078 -1085
C5–H16 0.1079 0.1081 -2
C6–H17 0.1034 0.1082 1647
C7–H18 0.1070 0.1087 387
C8–H19 0.1127 0.1083 -1248
C9–H20 0.1052 0.1090 1365
C9–H21 0.1160 0.1089 -1713